**Conformers (calculated, gas phase, atoms numbered as in the SMILES, hydrogens last, from a machine-learned potential, ±0.4 kJ/mol)**

C[S@@](=O)[C@@H](N)CS

conformer: shape, ΔE (kJ/mol)
1: C1-S2-C4-N5 78°; S2-C4-N5-H12 -61°; S2-C4-C6-S7 -66°; C4-C6-S7-H16 79°, 0.0
2: C1-S2-C4-N5 -174°; S2-C4-N5-H12 51°; S2-C4-C6-S7 176°; C4-C6-S7-H16 51°, 3.9
3: C1-S2-C4-N5 -62°; S2-C4-N5-H12 -53°; S2-C4-C6-S7 171°; C4-C6-S7-H16 -68°, 4.0
4: C1-S2-C4-N5 71°; S2-C4-N5-H12 73°; S2-C4-C6-S7 176°; C4-C6-S7-H16 -74°, 4.0
5: C1-S2-C4-N5 71°; S2-C4-N5-H12 -66°; S2-C4-C6-S7 -70°; C4-C6-S7-H16 -79°, 4.1

C[S@@](=O)[C@H](N)CS

1: C1-S2-C4-N5 -74°; S2-C4-N5-H12 81°; S2-C4-C6-S7 -173°; C4-C6-S7-H16 -53°; hydrogen bond N5-H···O3 2.27 Å, 0.0
2: C1-S2-C4-N5 -75°; S2-C4-N5-H12 -40°; S2-C4-C6-S7 -70°; C4-C6-S7-H16 73°; hydrogen bond N5-H···O3 2.26 Å, 1.4
3: C1-S2-C4-N5 -154°; S2-C4-N5-H12 -65°; S2-C4-C6-S7 -170°; C4-C6-S7-H16 -46°, 3.7
4: C1-S2-C4-N5 -64°; S2-C4-N5-H12 -51°; S2-C4-C6-S7 -70°; C4-C6-S7-H16 71°, 6.1
5: C1-S2-C4-N5 -62°; S2-C4-N5-H12 -57°; S2-C4-C6-S7 -180°; C4-C6-S7-H16 -80°, 6.5

CN[C@@H]1CC[C@@H]2CCCCS[C@H]2C1

1: C1-N2-C3-C4 -68°; N2 on C3 axial; C7 on C6 equatorial; S11 on C12 equatorial, 0.0
2: C1-N2-C3-C4 -79°, 8.8
3: C1-N2-C3-C4 -173°, 13.8
4: C1-N2-C3-C4 78°; N2 on C3 axial; C7 on C6 equatorial; S11 on C12 equatorial, 14.4
5: C1-N2-C3-C4 -67°, 17.1

CN[C@@H]1CC[C@H]2CCCCS[C@H]2C1

1: C1-N2-C3-C4 -165°; N2 on C3 equatorial; C7 on C6 equatorial; S11 on C12 axial, 0.0
2: C1-N2-C3-C4 -67°; N2 on C3 equatorial; C7 on C6 equatorial; S11 on C12 axial, 3.6
3: C1-N2-C3-C4 67°; N2 on C3 equatorial; C7 on C6 equatorial; S11 on C12 axial, 8.5
4: C1-N2-C3-C4 -166°; N2 on C3 equatorial; C7 on C6 equatorial; S11 on C12 axial, 12.1
5: C1-N2-C3-C4 -66°; N2 on C3 equatorial; C7 on C6 equatorial; S11 on C12 axial, 15.4